**Geometry and vibrations (computed, isolated molecules, Å, at the energy minimum)**

**C=C/C=C/C=C\C=C/O, C8H10O**

Frequencies (harmonic, cm-1): 34, 76, 81, 165, 196, 224, 226, 304, 410, 427, 468, 552, 603, 662, 731, 772, 789, 880, 918, 942, 957, 963, 985, 987, 1032, 1089, 1158, 1198, 1237, 1262, 1293, 1318, 1330, 1358, 1405, 1445, 1492, 1606, 1654, 1672, 1691, 3132, 3142, 3148, 3157, 3161, 3168, 3206, 3229, 3245, 3830
Zero-point energy: 98.6 kcal/mol
Entropy at 298.15 K (vibrations below 60 cm^-1 counted as 60): 410.1 J/(mol K)
Rotational constants (GHz): 8.741, 0.466, 0.442

19
C8H10O
C -1.7988 -3.9675 0.0773
C -1.1624 -2.8644 -0.3401
C -0.9247 -1.7106 0.4996
C -0.2852 -0.5987 0.0812
C -0.0602 0.5441 0.9325
C 0.5640 1.6916 0.5795
C 1.1277 1.9964 -0.7157
C 1.7410 3.1483 -1.0359
O 1.9457 4.2174 -0.2273
H -2.1728 -4.0441 1.0896
H -1.9584 -4.8093 -0.5792
H -0.7962 -2.8112 -1.3594
H -1.2893 -1.7586 1.5210
H 0.0715 -0.5640 -0.9416
H -0.4336 0.4629 1.9466
H 0.6402 2.4463 1.3555
H 1.0632 1.2633 -1.5054
H 2.1414 3.3244 -2.0224
H 1.5867 4.0336 0.6442

**C=C/C=C/C=C\C=C\O, C8H10O**

Frequencies (harmonic, cm-1): 65, 72, 125, 145, 177, 214, 273, 275, 396, 439, 482, 498, 530, 660, 667, 785, 843, 879, 915, 939, 964, 964, 995, 1032, 1047, 1132, 1164, 1198, 1235, 1257, 1290, 1317, 1327, 1352, 1381, 1437, 1475, 1612, 1659, 1673, 1700, 3142, 3147, 3148, 3154, 3157, 3164, 3172, 3207, 3245, 3824
Zero-point energy: 98.6 kcal/mol
Entropy at 298.15 K (vibrations below 60 cm^-1 counted as 60): 410.6 J/(mol K)
Rotational constants (GHz): 5.540, 0.476, 0.439

19
C8H10O
C -3.2665 0.3535 -2.8096
C -2.1365 0.5311 -2.1111
C -1.7238 -0.3222 -1.0183
C -0.5858 -0.1423 -0.3164
C -0.1841 -0.9986 0.7735
C 0.9396 -0.8704 1.5133
C 1.9611 0.1414 1.3619
C 3.0379 0.1693 2.1600
O 4.0527 1.0670 2.1079
H -3.9399 -0.4616 -2.5804
H -3.5371 1.0138 -3.6196
H -1.4780 1.3552 -2.3630
H -2.3783 -1.1493 -0.7617
H 0.0558 0.6887 -0.5874
H -0.8549 -1.8158 1.0105
H 1.1073 -1.5934 2.3033
H 1.8591 0.8938 0.5883
H 3.1909 -0.5550 2.9473
H 3.8806 1.6949 1.4015